Conformers (computed, isolated molecules, atoms numbered as in the SMILES, hydrogens last, ±0.004 eV):

C=C[C@@H](OC/C=C\CCl)C1CCC1

conformer: shape | relative energy (eV)
1: C1-C2-C3-O4 127°; C2-C3-O4-C5 -77°; C3-O4-C5-C6 -79°; O4-C5-C6-C7 110°; C6-C7-C8-Cl9 -117° | 0.000
2: C1-C2-C3-O4 -12°; C2-C3-O4-C5 -82°; C3-O4-C5-C6 -176°; O4-C5-C6-C7 -10°; C6-C7-C8-Cl9 103° | 0.071
3: C1-C2-C3-O4 124°; C2-C3-O4-C5 -70°; C3-O4-C5-C6 180°; O4-C5-C6-C7 -1°; C6-C7-C8-Cl9 -117° | 0.078
4: C1-C2-C3-O4 125°; C2-C3-O4-C5 -71°; C3-O4-C5-C6 177°; O4-C5-C6-C7 138°; C6-C7-C8-Cl9 -123° | 0.084
5: C1-C2-C3-O4 -13°; C2-C3-O4-C5 -80°; C3-O4-C5-C6 -177°; O4-C5-C6-C7 3°; C6-C7-C8-Cl9 114° | 0.099

OCCc1cccc(CF)c1

1: H12-O1-C2-C3 -59°; O1-C2-C3-C4 62°; C2-C3-C4-C5 -96°; C7-C8-C9-F10 173° | 0.000
2: H12-O1-C2-C3 -59°; O1-C2-C3-C4 62°; C2-C3-C4-C5 81°; C7-C8-C9-F10 -5° | 0.004
3: H12-O1-C2-C3 -179°; O1-C2-C3-C4 -180°; C2-C3-C4-C5 92°; C7-C8-C9-F10 -169° | 0.051
4: H12-O1-C2-C3 -65°; O1-C2-C3-C4 -178°; C2-C3-C4-C5 89°; C7-C8-C9-F10 -176° | 0.054
5: H12-O1-C2-C3 179°; O1-C2-C3-C4 180°; C2-C3-C4-C5 86°; C7-C8-C9-F10 -5° | 0.054

CSCOC(=O)/C=C/c1ccc(C)cc1

1: C1-S2-C3-O4 -77°; S2-C3-O4-C5 101°; C3-O4-C5-O6 0°; O4-C5-C7-C8 -178°; C7-C8-C9-C10 4° | 0.000
2: C1-S2-C3-O4 70°; S2-C3-O4-C5 87°; C3-O4-C5-O6 4°; O4-C5-C7-C8 -178°; C7-C8-C9-C10 6° | 0.003
3: C1-S2-C3-O4 70°; S2-C3-O4-C5 -179°; C3-O4-C5-O6 0°; O4-C5-C7-C8 180°; C7-C8-C9-C10 -178° | 0.031
4: C1-S2-C3-O4 70°; S2-C3-O4-C5 -175°; C3-O4-C5-O6 0°; O4-C5-C7-C8 -178°; C7-C8-C9-C10 5° | 0.035
5: C1-S2-C3-O4 -70°; S2-C3-O4-C5 -179°; C3-O4-C5-O6 0°; O4-C5-C7-C8 -2°; C7-C8-C9-C10 -176° | 0.053

NS(=O)(=O)[C@@H]1CCNc2nncnc21

1: H15-N1-S2-O3 62°; N1-S2-C5-C6 -169° | 0.000
2: H15-N1-S2-O3 -118°; N1-S2-C5-C6 -165° | 0.072
3: H15-N1-S2-O3 -93°; N1-S2-C5-C6 -168° | 0.091
4: H15-N1-S2-O3 -9°; N1-S2-C5-C6 83° | 0.151
5: H15-N1-S2-O3 53°; N1-S2-C5-C6 91° | 0.217